Reaction enthalpies from bond strengths, calculated (gas phase, 298.15 K, bond dissociation enthalpies in kJ/mol, ±1.9 kJ/mol)

N#CCC(O)S + ClCl -> Cl + N#CCC(O)(S)Cl
Broken: H-C in N#CCC(O)S 388, Cl-Cl in ClCl 242
Formed: H-Cl in Cl 431, C-Cl in N#CCC(O)(S)Cl 324
ΔH = 630 - 755 = -125 kJ/mol

CPc1cccs1 + F -> Fc1cccs1 + CP
Broken: C-P in CPc1cccs1 384, F-H in F 570
Formed: C-F in Fc1cccs1 519, P-H in CP 339
ΔH = 954 - 858 = 96 kJ/mol